**Enthalpies of isomers, calculated (isolated molecules, 298.15 K)**

C14H14N2O2 (±3 kJ/mol):

isomer	relative enthalpy (kJ/mol)
COc1ccc(NC(=O)Nc2ccccc2)cc1	0
Nc1ccc([C@H](O)C(=O)Cc2ccncc2)cc1	25
C=C(CO/C=C\NC(C)=O)c1ccc(C#N)cc1	125
O=[N+]([O-])CNc1cccc(Cc2ccccc2)c1	267
N#CC[C@H]1CCC=C[C@@H]1c1ccc([N+](=O)[O-])cc1	309
C=C[C@H](C[C@@H](C=C)[N+](=O)[O-])c1ccc(C#N)cc1	399

C5H8ClNO (±1.5 kJ/mol):

isomer	relative enthalpy (kJ/mol)
NC(=O)[C@H]1C[C@@H]1CCl	0
COCC[C@H](Cl)C#N	81
NC[C@H](C=O)/C=C\Cl	84

C10H16O2Si (±2 kJ/mol):

isomer	relative enthalpy (kJ/mol)
C[Si](C)(C)CC(=O)Cc1ccco1	0
COCCO[SiH2]Cc1ccccc1	14
C[Si](C)(C)[C@H](C=O)Cc1ccco1	24
Cc1ccc(COCOC[SiH3])cc1	161